## Bond dissociation enthalpy by substituent, calculated (isolated molecules, 298.15 K, ±2 kJ/mol)

substituent,molecule,product,bond dissociation enthalpy (kJ/mol)
ethyl,CCC(CN)NC(=O)c1ccccc1,CCC(CN)NC(=O)c1c[c]ccc1 + [H],470
H,NCCNC(=O)c1ccccc1,NCCNC(=O)c1c[c]ccc1 + [H],471
fluoro,NCC(F)NC(=O)c1ccccc1,NCC(F)NC(=O)c1c[c]ccc1 + [H],472
cyano,N#CC(CN)NC(=O)c1ccccc1,N#CC(CN)NC(=O)c1c[c]ccc1 + [H],472
isopropyl,CC(C)C(CN)NC(=O)c1ccccc1,CC(C)C(CN)NC(=O)c1c[c]ccc1 + [H],476